Bonds broken and formed (calculated, isolated molecules, 298.15 K, bond dissociation enthalpies in kJ/mol, ±2 kJ/mol)

COC(=O)C1CCC(C#N)CC1 + F -> COC(=O)C1CCC(F)CC1 + C#N: ΔH 62.9 kJ/mol
  broken: C-C in COC(=O)C1CCC(C#N)CC1 503.6, F-H in F 570.3
  formed: C-F in COC(=O)C1CCC(F)CC1 482.7, C-H in C#N 528.3

COC(=O)C1CCC(C(N)=O)CC1 + O -> COC(=O)O + NC(=O)C1CCCCC1: ΔH 2.4 kJ/mol
  broken: C-C in COC(=O)C1CCC(C(N)=O)CC1 389.5, O-H in O 496.4
  formed: C-O in COC(=O)O 468.3, C-H in NC(=O)C1CCCCC1 415.2

COC(=O)C1CCC(C=O)CC1 + C -> CC(=O)C1CCC(C=O)CC1 + CO: ΔH 67.9 kJ/mol
  broken: C-O in COC(=O)C1CCC(C=O)CC1 419.9, C-H in C 438.0
  formed: C-C in CC(=O)C1CCC(C=O)CC1 351.9, O-H in CO 438.1

COC(=O)C1CCC(CC#N)CC1 + [H][H] -> COC(=O)C1CCCCC1 + CC#N: ΔH -32.7 kJ/mol
  broken: C-C in COC(=O)C1CCC(CC#N)CC1 350.2, H-H in [H][H] 435.4
  formed: C-H in COC(=O)C1CCCCC1 415.2, C-H in CC#N 403.1

COC(=O)C1CCC(S(C)(=O)=O)CC1 + C -> CS(C)(=O)=O + COC(=O)C1CCCCC1: ΔH 23.2 kJ/mol
  broken: S-C in COC(=O)C1CCC(S(C)(=O)=O)CC1 302.7, C-H in C 438.0
  formed: S-C in CS(C)(=O)=O 302.3, C-H in COC(=O)C1CCCCC1 415.2